Geometry (calculated, isolated molecules, Å, at the energy minimum)

CC[C@H]1CCN=N1, C5H10N2

Rotational constants (GHz): 6.167, 1.857, 1.535

17
CC[C@H]1CCN=N1
C 1.830 0.036 -1.657
C 0.430 0.421 -1.201
C 0.180 0.123 0.266
C -1.182 0.549 0.805
C -1.506 -0.593 1.756
N -0.666 -1.728 1.283
N 0.224 -1.349 0.509
H 2.007 -1.026 -1.502
H 1.972 0.260 -2.712
H 2.584 0.588 -1.093
H -0.320 -0.112 -1.790
H 0.261 1.487 -1.366
H 0.997 0.537 0.866
H -1.156 1.518 1.294
H -1.906 0.591 -0.009
H -1.204 -0.394 2.785
H -2.545 -0.910 1.765

CS(=O)(=O)CNC(=O)NCC=O, C5H10N2O4S

Rotational constants (GHz): 1.629, 0.486, 0.440

22
CS(=O)(=O)CNC(=O)NCC=O
C -0.034 0.412 2.256
S 0.688 1.920 1.695
O 0.273 2.988 2.556
O 2.086 1.688 1.449
C -0.064 2.210 0.092
N 0.375 1.258 -0.881
C -0.396 0.146 -1.127
O -1.551 0.047 -0.758
N 0.223 -0.822 -1.889
C -0.420 -2.107 -1.928
C -0.339 -2.865 -0.623
O 0.268 -2.470 0.341
H 0.220 -0.396 1.575
H 0.401 0.232 3.236
H -1.109 0.544 2.330
H 0.247 3.222 -0.162
H -1.144 2.163 0.191
H 1.371 1.191 -1.009
H 1.228 -0.838 -1.851
H 0.023 -2.720 -2.715
H -1.473 -1.975 -2.175
H -0.874 -3.830 -0.603

C[C@H](O)Br, C2H5BrO

Rotational constants (GHz): 9.032, 2.885, 2.317

9
C[C@H](O)Br
C 0.192 0.272 0.996
C 0.060 -0.269 -0.399
O -0.172 0.779 -1.269
Br -1.441 -1.571 -0.464
H -0.718 0.797 1.276
H 0.374 -0.534 1.700
H 1.028 0.971 1.020
H 0.908 -0.880 -0.698
H -0.232 0.436 -2.163

CN(C)C[Si](C)(C)[C@]1(C(=O)CO)C[C@@H]2SCO[C@H]3CCCC[C@H]3[C@@H]21, C18H33NO3SSi

Rotational constants (GHz): 0.303, 0.169, 0.146

57
CN(C)C[Si](C)(C)[C@]1(C(=O)CO)C[C@@H]2SCO[C@H]3CCCC[C@H]3[C@@H]21
C -1.779 -0.353 -3.610
N -1.220 -1.292 -2.655
C -1.315 -2.643 -3.171
C -1.849 -1.165 -1.347
Si -0.847 -1.835 0.107
C -0.707 -3.698 0.134
C -1.805 -1.313 1.623
C 0.949 -1.159 -0.011
C 1.392 -1.389 -1.430
O 1.660 -2.506 -1.843
C 1.581 -0.214 -2.372
O 1.759 -0.656 -3.686
C 1.905 -1.852 1.013
C 2.079 -0.516 1.769
S 1.329 -0.648 3.397
C 1.480 1.084 3.917
O 1.193 1.997 2.893
C -0.024 1.737 2.185
C -0.930 2.957 2.277
C -0.353 4.170 1.562
C -0.050 3.825 0.110
C 0.899 2.637 0.036
C 0.347 1.391 0.740
C 1.350 0.228 0.600
H -1.664 0.664 -3.236
H -1.239 -0.433 -4.553
H -2.849 -0.532 -3.796
H -0.817 -3.341 -2.502
H -0.820 -2.692 -4.140
H -2.362 -2.963 -3.297
H -1.979 -0.097 -1.139
H -2.870 -1.592 -1.333
H -1.665 -4.150 -0.129
H -0.446 -4.044 1.136
H 0.052 -4.058 -0.558
H -1.253 -1.485 2.546
H -2.718 -1.914 1.655
H -2.104 -0.265 1.591
H 0.719 0.450 -2.300
H 2.465 0.344 -2.040
H 1.843 -1.617 -3.614
H 1.485 -2.666 1.603
H 2.820 -2.211 0.545
H 3.108 -0.187 1.897
H 0.805 1.191 4.773
H 2.499 1.295 4.231
H -0.528 0.891 2.649
H -1.112 3.173 3.331
H -1.895 2.694 1.831
H -1.049 5.007 1.625
H 0.569 4.476 2.061
H 0.383 4.682 -0.406
H -0.983 3.579 -0.408
H 1.849 2.901 0.511
H 1.121 2.392 -1.005
H -0.585 1.107 0.236
H 2.175 0.613 -0.004